Conformers, calculated (isolated molecules, atoms numbered as in the SMILES, hydrogens last, ±0.4 kJ/mol)

CC(C)C[C@@H](CF)C(=O)O:

conformer: shape | energy above the lowest (kJ/mol)
1: C1-C2-C4-C5 -59°; C2-C4-C5-C6 -178°; C4-C5-C6-F7 -180°; C4-C5-C8-O9 108°; C5-C8-O10-H23 180° | 0.0
2: C1-C2-C4-C5 174°; C2-C4-C5-C6 169°; C4-C5-C6-F7 63°; C4-C5-C8-O9 -12°; C5-C8-O10-H23 178° | 2.0
3: C1-C2-C4-C5 57°; C2-C4-C5-C6 62°; C4-C5-C6-F7 -178°; C4-C5-C8-O9 -79°; C5-C8-O10-H23 -178° | 2.1
4: C1-C2-C4-C5 57°; C2-C4-C5-C6 57°; C4-C5-C6-F7 59°; C4-C5-C8-O9 -1°; C5-C8-O10-H23 180° | 2.8
5: C1-C2-C4-C5 -63°; C2-C4-C5-C6 171°; C4-C5-C6-F7 61°; C4-C5-C8-O9 159°; C5-C8-O10-H23 -177° | 5.4

CC(C)C[C@@H](Oc1ccccc1)C(=O)O:

1: C1-C2-C4-C5 -178°; C2-C4-C5-O6 59°; C4-C5-O6-C7 -170°; C5-O6-C7-C8 -1°; C4-C5-C13-O14 88° | 0.0
2: C1-C2-C4-C5 179°; C2-C4-C5-O6 59°; C4-C5-O6-C7 -157°; C5-O6-C7-C8 -16°; C4-C5-C13-O14 79° | 1.4
3: C1-C2-C4-C5 -176°; C2-C4-C5-O6 -76°; C4-C5-O6-C7 -166°; C5-O6-C7-C8 178°; C4-C5-C13-O14 -104° | 5.6
4: C1-C2-C4-C5 178°; C2-C4-C5-O6 -41°; C4-C5-O6-C7 -77°; C5-O6-C7-C8 -4°; C4-C5-C13-O14 47° | 5.6
5: C1-C2-C4-C5 -60°; C2-C4-C5-O6 81°; C4-C5-O6-C7 -152°; C5-O6-C7-C8 161°; C4-C5-C13-O14 76° | 5.7

C[C@@H](CC(=O)O)C(=O)O:

1: C1-C2-C3-C4 -175°; C2-C3-C4-O5 9°; C3-C4-O6-H16 -180°; C1-C2-C7-O8 -101°; C2-C7-O9-H17 -178° | 0.0
2: C1-C2-C3-C4 -70°; C2-C3-C4-O5 -17°; C3-C4-O6-H16 178°; C1-C2-C7-O8 -11°; C2-C7-O9-H17 179° | 4.7
3: C1-C2-C3-C4 69°; C2-C3-C4-O5 9°; C3-C4-O6-H16 -178°; C1-C2-C7-O8 18°; C2-C7-O9-H17 -179° | 5.1
4: C1-C2-C3-C4 67°; C2-C3-C4-O5 -1°; C3-C4-O6-H16 -179°; C1-C2-C7-O8 -153°; C2-C7-O9-H17 178° | 5.1
5: C1-C2-C3-C4 -160°; C2-C3-C4-O5 -7°; C3-C4-O6-H16 179°; C1-C2-C7-O8 -13°; C2-C7-O9-H17 4°; hydrogen bond O9-H···O5 1.84 Å | 8.0

C[C@@H](CCl)C(=O)O:

1: C1-C2-C3-Cl4 -66°; C1-C2-C5-O6 -110°; C2-C5-O7-H14 -178° | 0.0
2: C1-C2-C3-Cl4 -174°; C1-C2-C5-O6 -79°; C2-C5-O7-H14 -177° | 0.2
3: C1-C2-C3-Cl4 59°; C1-C2-C5-O6 -163°; C2-C5-O7-H14 178° | 3.7
4: C1-C2-C3-Cl4 -163°; C1-C2-C5-O6 -1°; C2-C5-O7-H14 6° | 17.1
5: C1-C2-C3-Cl4 55°; C1-C2-C5-O6 100°; C2-C5-O7-H14 -5° | 19.5